**Effects of one substituent (computed, gas phase, 298.15 K, machine-learned potential, ±0.03 eV)**

Bond dissociation enthalpy

| substituent | molecule | product | bond dissociation enthalpy (eV) |
| --- | --- | --- | --- |
| fluoro | CCc1cccc(OCF)c1 | CCc1c[c]ccc1 + [O]CF | 4.270 |
| methylthio | CCc1cccc(OCSC)c1 | CCc1c[c]ccc1 + CSC[O] | 4.319 |
| acetoxy | CCc1cccc(OCOC(C)=O)c1 | CCc1c[c]ccc1 + CC(=O)OC[O] | 4.320 |
| hydroxy | CCc1cccc(OCO)c1 | CCc1c[c]ccc1 + [O]CO | 4.327 |
| chloro | CCc1cccc(OCCl)c1 | CCc1c[c]ccc1 + [O]CCl | 4.338 |
| bromo | CCc1cccc(OCBr)c1 | CCc1c[c]ccc1 + [O]CBr | 4.348 |
| mercapto | CCc1cccc(OCS)c1 | CCc1c[c]ccc1 + [O]CS | 4.351 |
| methoxy | CCc1cccc(OCOC)c1 | CCc1c[c]ccc1 + COC[O] | 4.353 |
| carbamoyl | CCc1cccc(OCC(N)=O)c1 | CCc1c[c]ccc1 + NC(=O)C[O] | 4.382 |
| amino | CCc1cccc(OCN)c1 | CCc1c[c]ccc1 + NC[O] | 4.383 |
| dimethylamino | CCc1cccc(OCN(C)C)c1 | CCc1c[c]ccc1 + CN(C)C[O] | 4.388 |
| acetyl | CCc1cccc(OCC(C)=O)c1 | CCc1c[c]ccc1 + CC(=O)C[O] | 4.391 |
| cyclopropyl | CCc1cccc(OCC2CC2)c1 | CCc1c[c]ccc1 + [O]CC1CC1 | 4.391 |
| tert-butyl | CCc1cccc(OCC(C)(C)C)c1 | CCc1c[c]ccc1 + CC(C)(C)C[O] | 4.396 |
| carboxy | CCc1cccc(OCC(=O)O)c1 | CCc1c[c]ccc1 + [O]CC(=O)O | 4.399 |
| nitro | CCc1cccc(OC[N+](=O)[O-])c1 | CCc1c[c]ccc1 + [O]C[N+](=O)[O-] | 4.400 |
| formyl | CCc1cccc(OCC=O)c1 | CCc1c[c]ccc1 + [O]CC=O | 4.402 |
| H | CCc1cccc(OC)c1 | CCc1c[c]ccc1 + C[O] | 4.405 |
| vinyl | C=CCOc1cccc(CC)c1 | C=CC[O] + CCc1c[c]ccc1 | 4.411 |
| trifluoromethyl | CCc1cccc(OCC(F)(F)F)c1 | CCc1c[c]ccc1 + [O]CC(F)(F)F | 4.411 |
| isopropyl | CCc1cccc(OCC(C)C)c1 | CCc1c[c]ccc1 + CC(C)C[O] | 4.413 |
| ethyl | CCCOc1cccc(CC)c1 | CCC[O] + CCc1c[c]ccc1 | 4.415 |
| aminomethyl | CCc1cccc(OCCN)c1 | CCc1c[c]ccc1 + NCC[O] | 4.418 |
| methyl | CCOc1cccc(CC)c1 | CC[O] + CCc1c[c]ccc1 | 4.418 |
| benzyl | CCc1cccc(OCCc2ccccc2)c1 | CCc1c[c]ccc1 + [O]CCc1ccccc1 | 4.421 |
| ethynyl | C#CCOc1cccc(CC)c1 | C#CC[O] + CCc1c[c]ccc1 | 4.424 |
| hydroxymethyl | CCc1cccc(OCCO)c1 | CCc1c[c]ccc1 + [O]CCO | 4.425 |
| phenyl | CCc1cccc(OCc2ccccc2)c1 | CCc1c[c]ccc1 + [O]Cc1ccccc1 | 4.428 |
| methylsulfonyl | CCc1cccc(OCS(C)(=O)=O)c1 | CCc1c[c]ccc1 + CS(=O)(=O)C[O] | 4.440 |
| methoxycarbonyl | CCc1cccc(OCC(=O)OC)c1 | CCc1c[c]ccc1 + COC(=O)C[O] | 4.450 |
| cyano | CCc1cccc(OCC#N)c1 | CCc1c[c]ccc1 + N#CC[O] | 4.454 |

Deprotonation enthalpy

| substituent | molecule | product | deprotonation enthalpy (eV) |
| --- | --- | --- | --- |
| nitro | C=CC(OC(=O)C[N+](=O)[O-])Oc1ccccc1 | C=CC(OC(=O)[CH-][N+](=O)[O-])Oc1ccccc1 | 14.301 |
| carbamoyl | C=CC(OC(=O)CC(N)=O)Oc1ccccc1 | C=CC(OC(=O)[CH-]C(N)=O)Oc1ccccc1 | 14.589 |
| dihydroxyboryl | C=CC(OC(=O)CB(O)O)Oc1ccccc1 | C=CC(OC(=O)[CH-]B(O)O)Oc1ccccc1 | 14.829 |
| aminomethyl | C=CC(OC(=O)CCN)Oc1ccccc1 | C=CC(OC(=O)[CH-]CN)Oc1ccccc1 | 15.467 |
| dimethylamino | C=CC(OC(=O)CN(C)C)Oc1ccccc1 | C=CC(OC(=O)[CH-]N(C)C)Oc1ccccc1 | 15.532 |
| tert-butyl | C=CC(OC(=O)CC(C)(C)C)Oc1ccccc1 | C=CC(OC(=O)[CH-]C(C)(C)C)Oc1ccccc1 | 15.565 |
| H | C=CC(OC(C)=O)Oc1ccccc1 | C=CC(OC([CH2-])=O)Oc1ccccc1 | 15.618 |